## Computed proton affinities of N#CC1Cc2c[nH]cc2CC1C(=O)O (gas phase, 298.15 K, from a machine-learned potential, ±2 kJ/mol)

ion formed,atom,proton affinity (kJ/mol)
[NH+]#CC1Cc2c[nH]cc2CC1C(=O)O,N,842.8
N#CC1Cc2c[nH]cc2CC1C(O)=[OH+],O,830.7